## Conformers, computed (isolated molecules, atoms numbered as in the SMILES, hydrogens last, from a machine-learned potential, ±0.1 kcal/mol)

### FC/C=C\[SiH3]

{"conformer": "1", "shape": "F1-C2-C3-C4 0°", "relative_energy_kcal_per_mol": 0.00}
{"conformer": "2", "shape": "F1-C2-C3-C4 127°", "relative_energy_kcal_per_mol": 1.06}

### FC/C=C/c1ccco1

{"conformer": "1", "shape": "F1-C2-C3-C4 0°; C3-C4-C5-C6 180°", "relative_energy_kcal_per_mol": 0.00}
{"conformer": "2", "shape": "F1-C2-C3-C4 -120°; C3-C4-C5-C6 -3°", "relative_energy_kcal_per_mol": 1.40}

### FC/C=C\c1ccco1

{"conformer": "1", "shape": "F1-C2-C3-C4 -180°; C3-C4-C5-C6 180°", "relative_energy_kcal_per_mol": 0.00}
{"conformer": "2", "shape": "F1-C2-C3-C4 159°; C3-C4-C5-C6 17°", "relative_energy_kcal_per_mol": 0.79}
{"conformer": "3", "shape": "F1-C2-C3-C4 -82°; C3-C4-C5-C6 24°", "relative_energy_kcal_per_mol": 0.81}

### N#C/C=C/B(O)O

{"conformer": "1", "shape": "C3-C4-B5-O6 -1°; C4-B5-O6-H10 -180°; C4-B5-O7-H11 0°", "relative_energy_kcal_per_mol": 0.00}
{"conformer": "2", "shape": "C3-C4-B5-O6 -2°; C4-B5-O6-H10 0°; C4-B5-O7-H11 180°", "relative_energy_kcal_per_mol": 1.25}
{"conformer": "3", "shape": "C3-C4-B5-O6 0°; C4-B5-O6-H10 -180°; C4-B5-O7-H11 180°", "relative_energy_kcal_per_mol": 2.05}

### N#C/C=C\B(O)O

{"conformer": "1", "shape": "C3-C4-B5-O6 0°; C4-B5-O6-H10 0°; C4-B5-O7-H11 180°", "relative_energy_kcal_per_mol": 0.00}
{"conformer": "2", "shape": "C3-C4-B5-O6 1°; C4-B5-O6-H10 0°; C4-B5-O7-H11 0°", "relative_energy_kcal_per_mol": 3.42}
{"conformer": "3", "shape": "C3-C4-B5-O6 -2°; C4-B5-O6-H10 180°; C4-B5-O7-H11 0°", "relative_energy_kcal_per_mol": 4.08}

### N#C/C=C/C(N)=O

{"conformer": "1", "shape": "C3-C4-C5-N6 -179°; C4-C5-N6-H10 -179°", "relative_energy_kcal_per_mol": 0.00}
{"conformer": "2", "shape": "C3-C4-C5-N6 -29°; C4-C5-N6-H10 -23°", "relative_energy_kcal_per_mol": 2.28}